## Bond lengths and angles (computed, gas phase, atoms numbered as in the SMILES, hydrogens last)

### C=C[C@@H]1C[C@H](N)CC[C@H]1OC(=O)c1cccnn1

bond: length (Å)
C1=C2: 1.333
C2-C3: 1.503
C3-C4: 1.525
C4-C5: 1.522
C5-N6: 1.460
C5-C7: 1.521
C7-C8: 1.524
C8-C9: 1.517
C9-O10: 1.446
O10-C11: 1.325
C11=O12: 1.208
C11-C13: 1.501
C13:C14: 1.395
C14:C15: 1.375
C15:C16: 1.393
C16:N17: 1.332
N17:N18: 1.331
C9-C3: 1.526
N18:C13: 1.331
C1-H19: 1.080
C1-H20: 1.081
C2-H21: 1.084
C3-H22: 1.097
C4-H23: 1.093
C4-H24: 1.094
C5-H25: 1.100
N6-H26: 1.012
N6-H27: 1.012
C7-H28: 1.092
C7-H29: 1.093
C8-H30: 1.093
C8-H31: 1.089
C9-H32: 1.092
C14-H33: 1.079
C15-H34: 1.080
C16-H35: 1.081

angle: value (degrees)
C1-C2-C3: 125.7
C2-C3-C4: 114.1
C2-C3-C9: 110.8
C4-C3-C9: 108.8
C3-C4-C5: 112.1
C4-C5-N6: 109.0
C4-C5-C7: 109.9
N6-C5-C7: 109.4
C5-C7-C8: 111.0
C7-C8-C9: 110.3
C8-C9-O10: 109.7
C8-C9-C3: 112.1
O10-C9-C3: 106.5
C9-O10-C11: 116.3

### C=C[C@@H]1C[C@@H](/N=N/c2c[nH]cn2)[C@H](S(C)(=O)=O)CO1

bond: length (Å)
C1=C2: 1.330
C2-C3: 1.492
C3-C4: 1.524
C4-C5: 1.531
C5-N6: 1.477
N6=N7: 1.245
N7-C8: 1.406
C8:C9: 1.374
C9:N10: 1.366
N10:C11: 1.363
C11:N12: 1.308
C5-C13: 1.529
C13-S14: 1.792
S14-C15: 1.767
S14=O16: 1.435
S14=O17: 1.437
C13-C18: 1.525
C18-O19: 1.417
O19-C3: 1.426
N12:C8: 1.370
C1-H20: 1.080
C1-H21: 1.082
C2-H22: 1.084
C3-H23: 1.098
C4-H24: 1.090
C4-H25: 1.090
C5-H26: 1.092
C9-H27: 1.073
N10-H28: 1.004
C11-H29: 1.075
C13-H30: 1.094
C15-H31: 1.085
C15-H32: 1.086
C15-H33: 1.088
C18-H34: 1.093
C18-H35: 1.088

angle: value (degrees)
C1-C2-C3: 123.6
C2-C3-C4: 111.7
C2-C3-O19: 107.5
C4-C3-O19: 109.4
C3-C4-C5: 111.4
C4-C5-N6: 106.3
C4-C5-C13: 112.7
N6-C5-C13: 114.2
C5-N6-N7: 114.6
N6-N7-C8: 113.6
N7-C8-C9: 130.1
N7-C8-N12: 118.7
C9-C8-N12: 111.2
C8-C9-N10: 104.4

### C=C[C@@H]1C[C@H](NN)[C@](C)(N)C1

bond: length (Å)
C1=C2: 1.332
C2-C3: 1.495
C3-C4: 1.556
C4-C5: 1.527
C5-N6: 1.457
N6-N7: 1.423
C5-C8: 1.540
C8-C9: 1.528
C8-N10: 1.465
C8-C11: 1.528
C11-C3: 1.545
C1-H12: 1.083
C1-H13: 1.080
C2-H14: 1.086
C3-H15: 1.091
C4-H16: 1.090
C4-H17: 1.090
C5-H18: 1.103
N6-H19: 1.011
N7-H20: 1.011
N7-H21: 1.018
C9-H22: 1.090
C9-H23: 1.092
C9-H24: 1.091
N10-H25: 1.012
N10-H26: 1.013
C11-H27: 1.090
C11-H28: 1.091

angle: value (degrees)
C1-C2-C3: 124.8
C2-C3-C4: 112.7
C2-C3-C11: 111.8
C4-C3-C11: 105.0
C3-C4-C5: 105.7
C4-C5-N6: 109.4
C4-C5-C8: 103.5
N6-C5-C8: 109.2
C5-N6-N7: 114.0
C5-C8-C9: 110.2
C5-C8-N10: 111.1
C5-C8-C11: 101.5
C9-C8-N10: 111.8
C9-C8-C11: 110.7